Reaction enthalpies from bond strengths, computed (isolated molecules, 298.15 K, bond dissociation enthalpies in kcal/mol, ±0.5 kcal/mol)

C=CC=C(C=O)C(=O)CCl + Br (hydrogen bromide) -> C=CC=C(Br)C=O + O=CCCl: ΔH 12.1 kcal/mol
  broken: C-C in C=CC=C(C=O)C(=O)CCl 96.1, Br-H in Br (hydrogen bromide) 87.2
  formed: C-Br in C=CC=C(Br)C=O 81.9, C-H in O=CCCl 89.3